**Bonds broken and formed, computed (gas phase, 298.15 K, bond dissociation enthalpies in kJ/mol, from a machine-learned potential, ±3 kJ/mol)**

COC(=O)C(Cl)c1cc(NN)[nH]n1 + hydrogen chloride (Cl) → COC(=O)C(Cl)Cl + NNc1ccn[nH]1: ΔH 66.9 kJ/mol
  broken: C-C in COC(=O)C(Cl)c1cc(NN)[nH]n1 416.2, Cl-H in hydrogen chloride (Cl) 431.1
  formed: C-Cl in COC(=O)C(Cl)Cl 292.7, C-H in NNc1ccn[nH]1 487.7

COC(=O)C(O)Cc1ccc(N(C)C)cc1 + water (O) → CN(C)c1ccc(CC(O)C(=O)O)cc1 + methanol (CO): ΔH 17.7 kJ/mol
  broken: C-O in COC(=O)C(O)Cc1ccc(N(C)C)cc1 420.5, O-H in water (O) 496.4
  formed: C-O in CN(C)c1ccc(CC(O)C(=O)O)cc1 461.1, O-H in methanol (CO) 438.1